**Bonds broken and formed, computed (gas phase, 298.15 K, bond dissociation enthalpies in kJ/mol, ±2 kJ/mol)**

CC(C)N1CCC(CN)C1 + S -> CC(C)N1CCC(S)C1 + CN: ΔH 23.2 kJ/mol
  broken: C-C in CC(C)N1CCC(CN)C1 334.0, S-H in S 380.5
  formed: C-S in CC(C)N1CCC(S)C1 303.5, C-H in CN 387.8

CC(C)N1CCC(Cl)C1 + BrBr -> CC(C)N1CC(Cl)C(Br)C1 + Br: ΔH -45.1 kJ/mol
  broken: C-H in CC(C)N1CCC(Cl)C1 404.6, Br-Br in BrBr 192.5
  formed: C-Br in CC(C)N1CC(Cl)C(Br)C1 277.5, H-Br in Br 364.7

CC(C)N1CCCC1 + Br -> BrN1CCCC1 + CCC: ΔH 85.2 kJ/mol
  broken: N-C in CC(C)N1CCCC1 321.6, Br-H in Br 364.7
  formed: N-Br in BrN1CCCC1 189.3, C-H in CCC 411.8

CC1CCN(Br)C1 + ClCl -> CCl + ClC1CCN(Br)C1: ΔH -85.1 kJ/mol
  broken: C-C in CC1CCN(Br)C1 366.7, Cl-Cl in ClCl 242.0
  formed: C-Cl in CCl 349.7, C-Cl in ClC1CCN(Br)C1 344.1

CC1CCN(C(N)=O)C1 + OO -> NO + CC1CCN(C(=O)O)C1: ΔH -109.1 kJ/mol
  broken: N-C in CC1CCN(C(N)=O)C1 402.7, O-O in OO 209.5
  formed: N-O in NO 265.9, C-O in CC1CCN(C(=O)O)C1 455.4